Computed bonds broken and formed (isolated molecules, 298.15 K, bond dissociation enthalpies in kJ/mol, ±3 kJ/mol)

O=CCC(O)c1cccs1 + OO → O=CC(O)C(O)c1cccs1 + O
Broken: C-H in O=CCC(O)c1cccs1 391, O-O in OO 210
Formed: C-O in O=CC(O)C(O)c1cccs1 377, H-O in O 496
ΔH = 601 - 873 = -272 kJ/mol

O=[N+]([O-])CC(O)Cc1ccccc1 + OO → O + O=[N+]([O-])CC(O)C(O)c1ccccc1
Broken: H-C in O=[N+]([O-])CC(O)Cc1ccccc1 376, O-O in OO 210
Formed: H-O in O 496, C-O in O=[N+]([O-])CC(O)C(O)c1ccccc1 362
ΔH = 586 - 858 = -272 kJ/mol

O=[N+]([O-])c1ccc(C(O)CCl)cc1 + ClCl → O=[N+]([O-])c1ccc(C(O)CCl)c(Cl)c1 + Cl
Broken: C-H in O=[N+]([O-])c1ccc(C(O)CCl)cc1 474, Cl-Cl in ClCl 242
Formed: C-Cl in O=[N+]([O-])c1ccc(C(O)CCl)c(Cl)c1 403, H-Cl in Cl 431
ΔH = 716 - 834 = -118 kJ/mol